## Bond strengths (calculated, isolated molecules, 298.15 K, ±2 kJ/mol)

### Brc1cc(C2CC2)n[nH]1

bond: radicals formed | bond dissociation enthalpy (kJ/mol)
- C-Br: bromine atom, [Br] + [c]1cc(C2CC2)n[nH]1 | 359.7
- C-C: Brc1c[c]n[nH]1 + [CH]1CC1 | 496.7
- C-H: Brc1[c]c(C2CC2)n[nH]1 + hydrogen atom, [H] | 507.3
- C-H: Brc1cc([C]2CC2)n[nH]1 + hydrogen atom, [H] | 423.8
- C-H: Brc1cc(C2[CH]C2)n[nH]1 + hydrogen atom, [H] | 454.7
- N-H: BrC1=CC(C2CC2)=N[N]1 + hydrogen atom, [H] | 413.7

### COC(=O)C1COC(C(F)(F)F)C1

- C-O: methyl radical, [CH3] + [O]C(=O)C1COC(C(F)(F)F)C1 | 372.0
- C-O: methoxy radical, C[O] + O=[C]C1COC(C(F)(F)F)C1 | 423.9
- C-C: CO[C]=O + FC(F)(F)C1C[CH]CO1 | 384.9
- C-C: COC(=O)C1C[CH]OC1 + F[C](F)F | 399.4
- C-F: COC(=O)C1COC([C](F)F)C1 + fluorine atom, [F] | 532.9
- C-H: [CH2]OC(=O)C1COC(C(F)(F)F)C1 + hydrogen atom, [H] | 417.7
- C-H: COC(=O)[C]1COC(C(F)(F)F)C1 + hydrogen atom, [H] | 389.2
- C-H: COC(=O)C1[CH]OC(C(F)(F)F)C1 + hydrogen atom, [H] | 400.1
- C-H: COC(=O)C1CO[C](C(F)(F)F)C1 + hydrogen atom, [H] | 401.7
- C-H: COC(=O)C1[CH]C(C(F)(F)F)OC1 + hydrogen atom, [H] | 421.9